Bond strengths, computed (isolated molecules, 298.15 K, ±0.5 kcal/mol):

**C=CCSC=CS(C)(=O)=O**

bond,radicals formed,bond dissociation enthalpy (kcal/mol)
C-C,vinyl radical ([CH]=C) + [CH2]SC=CS(C)(=O)=O,95.4
C-S,allyl radical ([CH2]C=C) + CS(=O)(=O)C=C[S],59.3
C-S,C=CC[S] + [CH]=CS(C)(=O)=O,89.0
C-S,[CH]=CSCC=C + C[S](=O)=O,82.8
C-S,C=CCSC=C[S](=O)=O + methyl radical ([CH3]),71.7
C-H,[CH]=CCSC=CS(C)(=O)=O + hydrogen atom ([H]),111.8
C-H,C=[C]CSC=CS(C)(=O)=O + hydrogen atom ([H]),108.4
C-H,C=C[CH]SC=CS(C)(=O)=O + hydrogen atom ([H]),83.8
C-H,C=CCS[C]=CS(C)(=O)=O + hydrogen atom ([H]),104.6
C-H,C=CCSC=[C]S(C)(=O)=O + hydrogen atom ([H]),112.7
C-H,[CH2]S(=O)(=O)C=CSCC=C + hydrogen atom ([H]),103.7

**C=CCSC=CS(C)=O**

bond,radicals formed,bond dissociation enthalpy (kcal/mol)
C-C,vinyl radical ([CH]=C) + [CH2]SC=CS(C)=O,94.7
C-S,allyl radical ([CH2]C=C) + CS(=O)C=C[S],55.9
C-S,C=CC[S] + [CH]=CS(C)=O,87.5
C-S,[CH]=CSCC=C + C[S]=O,65.7
C-S,C=CCSC=C[S]=O + methyl radical ([CH3]),49.8
C-H,[CH]=CCSC=CS(C)=O + hydrogen atom ([H]),111.7
C-H,C=[C]CSC=CS(C)=O + hydrogen atom ([H]),109.7
C-H,C=C[CH]SC=CS(C)=O + hydrogen atom ([H]),83.6
C-H,C=CCS[C]=CS(C)=O + hydrogen atom ([H]),104.0
C-H,C=CCSC=[C]S(C)=O + hydrogen atom ([H]),109.1
C-H,[CH2]S(=O)C=CSCC=C + hydrogen atom ([H]),102.4

**C=CCSC=C[N+](=O)[O-]**

bond,radicals formed,bond dissociation enthalpy (kcal/mol)
C-C,vinyl radical ([CH]=C) + [CH2]SC=C[N+](=O)[O-],95.4
C-S,allyl radical ([CH2]C=C) + O=[N+]([O-])C=C[S],56.9
C-S,C=CC[S] + [CH]=C[N+](=O)[O-],91.4
C-H,[CH]=CCSC=C[N+](=O)[O-] + hydrogen atom ([H]),111.4
C-H,C=[C]CSC=C[N+](=O)[O-] + hydrogen atom ([H]),108.1
C-H,C=C[CH]SC=C[N+](=O)[O-] + hydrogen atom ([H]),84.3
C-H,C=CCS[C]=C[N+](=O)[O-] + hydrogen atom ([H]),106.6
C-H,C=CCSC=[C][N+](=O)[O-] + hydrogen atom ([H]),116.7
C-N,[CH]=CSCC=C + O=[N+][O-],73.1

**C=CCSC=C[SiH3]**

bond,radicals formed,bond dissociation enthalpy (kcal/mol)
C-C,vinyl radical ([CH]=C) + [CH2]SC=C[SiH3],94.1
C-S,allyl radical ([CH2]C=C) + [SiH3]C=C[S],55.4
C-S,C=CC[S] + [CH]=C[SiH3],85.3
C-Si,[CH]=CSCC=C + [SiH3],98.6
C-H,[CH]=CCSC=C[SiH3] + hydrogen atom ([H]),111.4
C-H,C=[C]CSC=C[SiH3] + hydrogen atom ([H]),107.6
C-H,C=C[CH]SC=C[SiH3] + hydrogen atom ([H]),82.4
C-H,C=CCS[C]=C[SiH3] + hydrogen atom ([H]),102.1
C-H,C=CCSC=[C][SiH3] + hydrogen atom ([H]),103.9
Si-H,C=CCSC=C[SiH2] + hydrogen atom ([H]),89.7

**C=CCSC=C[Si](C)(C)C**

bond,radicals formed,bond dissociation enthalpy (kcal/mol)
C-C,vinyl radical ([CH]=C) + [CH2]SC=C[Si](C)(C)C,93.9
C-S,allyl radical ([CH2]C=C) + C[Si](C)(C)C=C[S],55.2
C-S,C=CC[S] + [CH]=C[Si](C)(C)C,85.0
C-Si,[CH]=CSCC=C + C[Si](C)C,103.6
C-Si,C=CCSC=C[Si](C)C + methyl radical ([CH3]),91.0
C-H,[CH]=CCSC=C[Si](C)(C)C + hydrogen atom ([H]),111.9
C-H,C=[C]CSC=C[Si](C)(C)C + hydrogen atom ([H]),107.5
C-H,C=C[CH]SC=C[Si](C)(C)C + hydrogen atom ([H]),81.9
C-H,C=CCS[C]=C[Si](C)(C)C + hydrogen atom ([H]),101.2
C-H,C=CCSC=[C][Si](C)(C)C + hydrogen atom ([H]),102.9
C-H,[CH2][Si](C)(C)C=CSCC=C + hydrogen atom ([H]),101.3

**C=CCSC=Cc1ccc(C(F)(F)F)cc1**

bond,radicals formed,bond dissociation enthalpy (kcal/mol)
C-C,vinyl radical ([CH]=C) + [CH2]SC=Cc1ccc(C(F)(F)F)cc1,94.5
C-S,allyl radical ([CH2]C=C) + FC(F)(F)c1ccc(C=C[S])cc1,51.8
C-S,C=CC[S] + [CH]=Cc1ccc(C(F)(F)F)cc1,87.6
C-C,[CH]=CSCC=C + FC(F)(F)c1cc[c]cc1,117.7
C-C,C=CCSC=Cc1cc[c]cc1 + F[C](F)F,111.2
C-F,C=CCSC=Cc1ccc([C](F)F)cc1 + fluorine atom ([F]),117.4
C-H,[CH]=CCSC=Cc1ccc(C(F)(F)F)cc1 + hydrogen atom ([H]),111.5
C-H,C=[C]CSC=Cc1ccc(C(F)(F)F)cc1 + hydrogen atom ([H]),108.2
C-H,C=C[CH]SC=Cc1ccc(C(F)(F)F)cc1 + hydrogen atom ([H]),82.8
C-H,C=CCS[C]=Cc1ccc(C(F)(F)F)cc1 + hydrogen atom ([H]),103.1
C-H,C=CCSC=[C]c1ccc(C(F)(F)F)cc1 + hydrogen atom ([H]),104.4
C-H,C=CCSC=Cc1[c]cc(C(F)(F)F)cc1 + hydrogen atom ([H]),111.0
C-H,C=CCSC=Cc1c[c]c(C(F)(F)F)cc1 + hydrogen atom ([H]),114.1